# Acidities of CC(=O)NCC(=O)Oc1ccccc1, calculated (gas phase, 298.15 K, from a machine-learned potential, ±0.03 eV)

ion formed: atom, deprotonation enthalpy (eV)
- CC(=O)[N-]CC(=O)Oc1ccccc1: N, 15.171
- CC(=O)N[CH-]C(=O)Oc1ccccc1: C, 15.242
- [CH2-]C(=O)NCC(=O)Oc1ccccc1: C, 15.938